Calculated electron affinities of radicals (gas phase, 298.15 K, ±0.5 kcal/mol)

radical,anion,electron affinity (kcal/mol)
CS(=O)[CH]OC=C[N+](=O)[O-],CS(=O)[CH-]OC=C[N+](=O)[O-],59.1
[CH2]S(=O)COC=C[N+](=O)[O-],[CH2-]S(=O)COC=C[N+](=O)[O-],61.1